Computed conformers (gas phase, atoms numbered as in the SMILES, hydrogens last, from a machine-learned potential, ±0.4 kJ/mol)

**CN[C@@H]1CC[C@H]2CNN[C@H]21**

conformer,shape,relative energy (kJ/mol)
1,C1-N2-C3-C4 -173°,0.00
2,C1-N2-C3-C4 -70°,1.24
3,C1-N2-C3-C4 -61°,8.58
4,C1-N2-C3-C4 -174°,9.02
5,C1-N2-C3-C4 -71°,11.55

**FC(F)(F)O[C@@H]1CCCC[C@@H](Cc2ccncc2)C1**

conformer,shape,relative energy (kJ/mol)
1,F1-C2-O5-C6 -177°; C2-O5-C6-C7 -132°; C10-C11-C12-C13 -169°; C11-C12-C13-C14 65°,0.00
2,F1-C2-O5-C6 59°; C2-O5-C6-C7 -108°; C10-C11-C12-C13 -58°; C11-C12-C13-C14 106°,2.09
3,F1-C2-O5-C6 164°; C2-O5-C6-C7 -166°; C10-C11-C12-C13 -60°; C11-C12-C13-C14 104°,2.85
4,F1-C2-O5-C6 62°; C2-O5-C6-C7 -130°; C10-C11-C12-C13 64°; C11-C12-C13-C14 92°,3.33
5,F1-C2-O5-C6 -83°; C2-O5-C6-C7 -171°; C10-C11-C12-C13 -64°; C11-C12-C13-C14 110°,3.90

**N#C[C@@](N)(COc1ccccc1)C1CCC1**

conformer,shape,relative energy (kJ/mol)
1,C2-C3-N4-H17 49°; C2-C3-C5-O6 57°; C3-C5-O6-C7 178°; C5-O6-C7-C8 180°; C2-C3-C13-C14 -48°,0.00
2,C2-C3-N4-H17 -60°; C2-C3-C5-O6 -61°; C3-C5-O6-C7 -116°; C5-O6-C7-C8 -149°; C2-C3-C13-C14 -51°,3.45
3,C2-C3-N4-H17 69°; C2-C3-C5-O6 -64°; C3-C5-O6-C7 -179°; C5-O6-C7-C8 180°; C2-C3-C13-C14 -53°,4.36
4,C2-C3-N4-H17 -56°; C2-C3-C5-O6 -61°; C3-C5-O6-C7 179°; C5-O6-C7-C8 2°; C2-C3-C13-C14 -169°,5.06
5,C2-C3-N4-H17 173°; C2-C3-C5-O6 -179°; C3-C5-O6-C7 -176°; C5-O6-C7-C8 -3°; C2-C3-C13-C14 62°,6.41

**NCc1cccc(-c2ccco2)c1**

conformer,shape,relative energy (kJ/mol)
1,H14-N1-C2-C3 -58°; N1-C2-C3-C4 90°; C6-C7-C8-C9 1°,0.00
2,H14-N1-C2-C3 66°; N1-C2-C3-C4 40°; C6-C7-C8-C9 1°,0.13
3,H14-N1-C2-C3 -58°; N1-C2-C3-C4 88°; C6-C7-C8-C9 179°,0.26

**NC(=O)[C@@H]1CCC=C[C@@H]1c1ccc(Cl)cc1**

conformer,shape,relative energy (kJ/mol)
1,H17-N1-C2-O3 -10°; N1-C2-C4-C5 14°; C8-C9-C10-C11 147°,0.00
2,H17-N1-C2-O3 162°; N1-C2-C4-C5 -132°; C8-C9-C10-C11 -39°,6.96
3,H17-N1-C2-O3 -10°; N1-C2-C4-C5 -161°; C8-C9-C10-C11 144°,7.00
4,H17-N1-C2-O3 -11°; N1-C2-C4-C5 74°; C8-C9-C10-C11 -24°,12.15

**NC(=O)[C@@H]1CCC=C[C@H]1c1ccc(Cl)cc1**

conformer,shape,relative energy (kJ/mol)
1,H17-N1-C2-O3 9°; N1-C2-C4-C5 -115°; C8-C9-C10-C11 41°,0.00
2,H17-N1-C2-O3 9°; N1-C2-C4-C5 -55°; C8-C9-C10-C11 30°,11.35
3,H17-N1-C2-O3 10°; N1-C2-C4-C5 63°; C8-C9-C10-C11 -137°,13.68
4,H17-N1-C2-O3 -9°; N1-C2-C4-C5 177°; C8-C9-C10-C11 31°,14.97